## Bond dissociation enthalpy by substituent, calculated (gas phase, 298.15 K, ±0.5 kcal/mol)

substituent: molecule; product; bond dissociation enthalpy (kcal/mol)
cyclopropyl: OCCNc1cccc(C2CC2)c1; [NH]CCO + [c]1cccc(C2CC2)c1; 99.2
tert-butyl: CC(C)(C)c1cccc(NCCO)c1; CC(C)(C)c1c[c]ccc1 + [NH]CCO; 99.4
dimethylamino: CN(C)c1cccc(NCCO)c1; CN(C)c1c[c]ccc1 + [NH]CCO; 99.5
methyl: Cc1cccc(NCCO)c1; Cc1c[c]ccc1 + [NH]CCO; 99.5
H: OCCNc1ccccc1; [NH]CCO + [c]1ccccc1; 99.5
amino: Nc1cccc(NCCO)c1; Nc1c[c]ccc1 + [NH]CCO; 99.6
ethyl: CCc1cccc(NCCO)c1; CCc1c[c]ccc1 + [NH]CCO; 99.6
isopropyl: CC(C)c1cccc(NCCO)c1; CC(C)c1c[c]ccc1 + [NH]CCO; 99.6
vinyl: C=Cc1cccc(NCCO)c1; C=Cc1c[c]ccc1 + [NH]CCO; 99.8
methylthio: CSc1cccc(NCCO)c1; CSc1c[c]ccc1 + [NH]CCO; 99.8
phenyl: OCCNc1cccc(-c2ccccc2)c1; [NH]CCO + [c]1cccc(-c2ccccc2)c1; 99.9
methoxy: COc1cccc(NCCO)c1; COc1c[c]ccc1 + [NH]CCO; 99.9
aminomethyl: NCc1cccc(NCCO)c1; NCc1c[c]ccc1 + [NH]CCO; 99.9
hydroxymethyl: OCCNc1cccc(CO)c1; [NH]CCO + OCc1c[c]ccc1; 100.0
mercapto: OCCNc1cccc(S)c1; [NH]CCO + Sc1c[c]ccc1; 100.0
hydroxy: OCCNc1cccc(O)c1; [NH]CCO + Oc1c[c]ccc1; 100.1
ethynyl: C#Cc1cccc(NCCO)c1; C#Cc1c[c]ccc1 + [NH]CCO; 100.2
benzyl: OCCNc1cccc(Cc2ccccc2)c1; [NH]CCO + [c]1cccc(Cc2ccccc2)c1; 100.3
acetoxy: CC(=O)Oc1cccc(NCCO)c1; CC(=O)Oc1c[c]ccc1 + [NH]CCO; 100.3
methoxycarbonyl: COC(=O)c1cccc(NCCO)c1; COC(=O)c1c[c]ccc1 + [NH]CCO; 100.3
acetyl: CC(=O)c1cccc(NCCO)c1; CC(=O)c1c[c]ccc1 + [NH]CCO; 100.4
bromo: OCCNc1cccc(Br)c1; [NH]CCO + Brc1c[c]ccc1; 100.4
chloro: OCCNc1cccc(Cl)c1; [NH]CCO + Clc1c[c]ccc1; 100.4
fluoro: OCCNc1cccc(F)c1; [NH]CCO + Fc1c[c]ccc1; 100.5
carboxy: O=C(O)c1cccc(NCCO)c1; O=C(O)c1c[c]ccc1 + [NH]CCO; 100.7
carbamoyl: NC(=O)c1cccc(NCCO)c1; NC(=O)c1c[c]ccc1 + [NH]CCO; 100.8
formyl: O=Cc1cccc(NCCO)c1; O=Cc1c[c]ccc1 + [NH]CCO; 101.0
trifluoromethyl: OCCNc1cccc(C(F)(F)F)c1; [NH]CCO + FC(F)(F)c1c[c]ccc1; 101.1
cyano: N#Cc1cccc(NCCO)c1; N#Cc1c[c]ccc1 + [NH]CCO; 101.5
methylsulfonyl: CS(=O)(=O)c1cccc(NCCO)c1; CS(=O)(=O)c1c[c]ccc1 + [NH]CCO; 101.5
nitro: O=[N+]([O-])c1cccc(NCCO)c1; O=[N+]([O-])c1c[c]ccc1 + [NH]CCO; 101.8

isopropenyl: C=C(C)C(Cl)CCCN; C=C(C)[CH]Cl + [CH2]CCN; 76.1
2-furyl: NCCCC(Cl)c1ccco1; [CH2]CCN + Cl[CH]c1ccco1; 76.1
phenyl: NCCCC(Cl)c1ccccc1; [CH2]CCN + Cl[CH]c1ccccc1; 77.2
propynyl: CC#CC(Cl)CCCN; CC#C[CH]Cl + [CH2]CCN; 78.0
acetyl: CC(=O)C(Cl)CCCN; CC(=O)[CH]Cl + [CH2]CCN; 81.4
methyl: CC(Cl)CCCN; C[CH]Cl + [CH2]CCN; 88.6
H: NCCCCCl; [CH2]CCN + [CH2]Cl; 88.8

2-hydroxyethyl: CC(=O)OCO[SiH2]CCO; CC(=O)O[CH]O[SiH2]CCO + [H]; 97.8
cyclobutyl: CC(=O)OCO[SiH2]C1CCC1; CC(=O)O[CH]O[SiH2]C1CCC1 + [H]; 98.3
methylsulfinyl: CC(=O)OCO[SiH2]S(C)=O; CC(=O)O[CH]O[SiH2]S(C)=O + [H]; 98.5
H: CC(=O)OCO[SiH3]; CC(=O)O[CH]O[SiH3] + [H]; 98.8
chloromethyl: CC(=O)OCO[SiH2]CCl; CC(=O)O[CH]O[SiH2]CCl + [H]; 99.4
4-methylphenyl: CC(=O)OCO[SiH2]c1ccc(C)cc1; CC(=O)O[CH]O[SiH2]c1ccc(C)cc1 + [H]; 99.9